Proton affinities (calculated, isolated molecules, 298.15 K, machine-learned potential, ±0.02 eV)

CS(=O)(=O)OCCCN:

ion formed,atom,proton affinity (eV)
CS(=O)(=O)OCCC[NH3+],N,9.919

CS(=O)(=O)OCCOC(F)(F)F:

ion formed,atom,proton affinity (eV)
CS(=O)(=[OH+])OCCOC(F)(F)F,O,8.368
CS(=O)(=O)[OH+]CCOC(F)(F)F,O,7.604